**Isomers (computed, gas phase, 298.15 K)**

C6H11NOS (±0.8 kJ/mol):

isomer	relative enthalpy (kJ/mol)
CSC/C(=N\O)C1CC1	0.0
CSC/C(=N/O)C1CC1	1.1

C9H17O4P (±3 kJ/mol):

isomer	relative enthalpy (kJ/mol)
C[C@H](CCC(=O)O)OC(=O)CP(C)C	0.0
COC(=O)C[C@H](C)OC(=O)CP(C)C	47.8
CO[C@H]1C[C@H](P(C)C)CO[C@H]1C(=O)O	142.4

C9H12BN3O6S (±1.3 kJ/mol):

isomer	relative enthalpy (kJ/mol)
CC(=O)[C@H]1C[C@@H](N(B(O)O)C(=O)c2nncs2)OCO1	0.0
CC(=O)[C@H]1C[C@H](N(B(O)O)C(=O)c2nncs2)OCO1	9.2